## Calculated conformers of O=C(O)C[C@H]1C(=O)NC(=O)[C@@H]1Cc1ccccc1 (gas phase, atoms numbered as in the SMILES, hydrogens last, machine-learned potential, ±0.1 kcal/mol)

| conformer | shape | energy above the lowest (kcal/mol) |
| --- | --- | --- |
| 1 | O1-C2-O3-H19 1°; O1-C2-C4-C5 1°; C2-C4-C5-C6 -59°; C9-C11-C12-C13 179°; C11-C12-C13-C14 -74° | 0.00 |
| 2 | O1-C2-O3-H19 -1°; O1-C2-C4-C5 -13°; C2-C4-C5-C6 168°; C9-C11-C12-C13 -67°; C11-C12-C13-C14 82° | 0.26 |
| 3 | O1-C2-O3-H19 1°; O1-C2-C4-C5 0°; C2-C4-C5-C6 -58°; C9-C11-C12-C13 -68°; C11-C12-C13-C14 -98° | 0.48 |
| 4 | O1-C2-O3-H19 -1°; O1-C2-C4-C5 30°; C2-C4-C5-C6 79°; C9-C11-C12-C13 177°; C11-C12-C13-C14 -82° | 1.87 |